## Computed conformers of O=P(O)(O)O/C=C/CCl (isolated molecules, atoms numbered as in the SMILES, hydrogens last, ±0.4 kJ/mol)

| conformer | shape | ΔE (kJ/mol) |
| --- | --- | --- |
| 1 | O1-P2-O3-H10 -38°; O1-P2-O4-H11 -28°; O1-P2-O5-C6 -35°; P2-O5-C6-C7 -162°; C6-C7-C8-Cl9 115° | 0.0 |
| 2 | O1-P2-O3-H10 16°; O1-P2-O4-H11 20°; O1-P2-O5-C6 58°; P2-O5-C6-C7 -26°; C6-C7-C8-Cl9 -113° | 2.4 |
| 3 | O1-P2-O3-H10 -32°; O1-P2-O4-H11 -25°; O1-P2-O5-C6 -44°; P2-O5-C6-C7 -157°; C6-C7-C8-Cl9 -1° | 4.8 |
| 4 | O1-P2-O3-H10 30°; O1-P2-O4-H11 38°; O1-P2-O5-C6 -178°; P2-O5-C6-C7 177°; C6-C7-C8-Cl9 116° | 5.2 |
| 5 | O1-P2-O3-H10 -178°; O1-P2-O4-H11 -6°; O1-P2-O5-C6 -59°; P2-O5-C6-C7 26°; C6-C7-C8-Cl9 112° | 5.8 |